## Bonds broken and formed (calculated, gas phase, 298.15 K, bond dissociation enthalpies in kcal/mol, machine-learned potential, ±0.5 kcal/mol)

O=CCCC(F)(F)F + ammonia (N) -> NF + O=CCCC(F)F
Broken: F-C in O=CCCC(F)(F)F 127.8, N-H in ammonia (N) 107.2
Formed: F-N in NF 69.7, C-H in O=CCCC(F)F 101.7
ΔH = 235.0 - 171.4 = 63.6 kcal/mol

O=CCCCCl + water (O) -> O=C(O)CCCCl + hydrogen ([H][H])
Broken: C-H in O=CCCCCl 89.8, O-H in water (O) 118.6
Formed: C-O in O=C(O)CCCCl 109.9, H-H in hydrogen ([H][H]) 104.1
ΔH = 208.4 - 214.0 = -5.6 kcal/mol

C#CC(CC=O)CC(N)=O + methane (C) -> acetaldehyde (CC=O) + C#CC(C)CC(N)=O
Broken: C-C in C#CC(CC=O)CC(N)=O 84.8, C-H in methane (C) 104.7
Formed: C-C in acetaldehyde (CC=O) 84.4, C-H in C#CC(C)CC(N)=O 102.7
ΔH = 189.5 - 187.1 = 2.4 kcal/mol

C#CCC(C)CC=O + bromine (BrBr) -> C#CCC(C)Br + O=CCBr
Broken: C-C in C#CCC(C)CC=O 83.1, Br-Br in bromine (BrBr) 46.0
Formed: C-Br in C#CCC(C)Br 71.6, C-Br in O=CCBr 61.3
ΔH = 129.1 - 132.9 = -3.8 kcal/mol